Conformers, computed (isolated molecules, atoms numbered as in the SMILES, hydrogens last, ±0.4 kJ/mol):

**O[C@@H](c1cnsn1)c1nccc2cccnc12**

conformer: shape | relative energy (kJ/mol)
1: H18-O1-C2-C3 -108°; O1-C2-C3-C4 -81°; O1-C2-C8-N9 -11°; hydrogen bond O1-H···N9 1.98 Å | 0.0
2: H18-O1-C2-C3 -63°; O1-C2-C3-C4 -166°; O1-C2-C8-N9 136°; hydrogen bond O1-H···N16 2.05 Å | 6.4
3: H18-O1-C2-C3 -66°; O1-C2-C3-C4 -157°; O1-C2-C8-N9 139°; hydrogen bond O1-H···N16 2.02 Å | 6.6

**C=C(C)[C@@H]1C(=O)NC(=O)[C@@H]1C1CCC1**

1: C1-C2-C4-C5 -133°; C8-C10-C11-C12 170° | 0.0
2: C1-C2-C4-C5 16°; C8-C10-C11-C12 63° | 2.3
3: C1-C2-C4-C5 -139°; C8-C10-C11-C12 67° | 2.9
4: C1-C2-C4-C5 -145°; C8-C10-C11-C12 73° | 5.5
5: C1-C2-C4-C5 69°; C8-C10-C11-C12 178° | 6.2